# Bond lengths and angles (computed, gas phase, atoms numbered as in the SMILES, hydrogens last)

## O=C(O)CC(=O)OP(=O)(O)O

bond     length (Å)
O1=C2    1.206
C2-O3    1.333
C2-C4    1.510
C4-C5    1.502
C5=O6    1.201
C5-O7    1.351
O7-P8    1.643
P8=O9    1.441
P8-O10   1.561
P8-O11   1.570
O3-H12   0.967
C4-H13   1.089
C4-H14   1.087
O10-H15  0.969
O11-H16  0.969

angle       value (degrees)
O1-C2-O3    123.2
O1-C2-C4    125.5
O3-C2-C4    111.3
C2-C4-C5    109.1
C4-C5-O6    124.8
C4-C5-O7    110.8
O6-C5-O7    124.3
C5-O7-P8    120.7
O7-P8-O9    110.0
O7-P8-O10   105.9
O7-P8-O11   101.0
O9-P8-O10   115.1
O9-P8-O11   119.3
O10-P8-O11  103.9

## FC(F)(F)C[C@@H](Cl)c1ccc(C(F)(F)F)cc1

bond     length (Å)
F1-C2    1.336
C2-F3    1.335
C2-F4    1.342
C2-C5    1.509
C5-C6    1.525
C6-Cl7   1.798
C6-C8    1.503
C8:C9    1.390
C9:C10   1.391
C10:C11  1.387
C11-C12  1.500
C12-F13  1.341
C12-F14  1.336
C12-F15  1.337
C11:C16  1.393
C16:C17  1.385
C17:C8   1.395
C5-H18   1.089
C5-H19   1.088
C6-H20   1.086
C9-H21   1.082
C10-H22  1.080
C16-H23  1.080
C17-H24  1.082

angle      value (degrees)
F1-C2-F3   107.3
F1-C2-F4   107.3
F1-C2-C5   110.5
F3-C2-F4   107.2
F3-C2-C5   112.9
F4-C2-C5   111.5
C2-C5-C6   113.3
C5-C6-Cl7  107.1
C5-C6-C8   114.6
Cl7-C6-C8  110.2
C6-C8-C9   119.5
C6-C8-C17  121.0
C9-C8-C17  119.5
C8-C9-C10  120.5